**Isomers, computed (gas phase, 298.15 K, ±0.2 kcal/mol)**

C11H11ClN2O:

| isomer | ΔH relative to the lowest isomer listed (kcal/mol) |
| --- | --- |
| CO/C(CC#N)=N/Cc1ccc(Cl)cc1 | 0.0 |
| CO/C(CC#N)=N\Cc1ccc(Cl)cc1 | 4.1 |

C18H32O:

| isomer | ΔH relative to the lowest isomer listed (kcal/mol) |
| --- | --- |
| C1CCCC(O[C@@H]2CCC[C@H]3CCCC[C@@H]3C2)CC1 | 0.0 |
| C1CCCC(O[C@@H]2CCC[C@@H]3CCCC[C@@H]3C2)CC1 | 0.6 |
| C1CCCC(O[C@@H]2CCC[C@@H]3CCCC[C@H]3C2)CC1 | 2.3 |
| C1CCCC(O[C@@H]2CCC[C@H]3CCCC[C@H]3C2)CC1 | 3.1 |

C9H14O4:

| isomer | ΔH relative to the lowest isomer listed (kcal/mol) |
| --- | --- |
| CC(=O)O[C@@H]1CC[C@@H](CCO)C1=O | 0.0 |
| CC(=O)O[C@@H]1CC[C@H](CCO)C1=O | 0.0 |

C11H21FN2:

| isomer | ΔH relative to the lowest isomer listed (kcal/mol) |
| --- | --- |
| NC[C@@H]1NCCC[C@@H]2CC[C@@H](F)C[C@H]21 | 0.0 |
| NC[C@@H]1NCCC[C@@H]2CC[C@H](F)C[C@H]21 | 0.3 |
| NC[C@@H]1NCCC[C@@H]2CC[C@@H](F)C[C@@H]21 | 2.6 |
| NC[C@@H]1NCCC[C@@H]2CC[C@H](F)C[C@@H]21 | 4.3 |

C9H12F3N3O2S:

| isomer | ΔH relative to the lowest isomer listed (kcal/mol) |
| --- | --- |
| C[C@@](CS)(C/C=N/O)c1c[nH]nc1OC(F)(F)F | 0.0 |
| C[C@@](CS)(C/C=N\O)c1c[nH]nc1OC(F)(F)F | 0.8 |

C10H13F:

| isomer | ΔH relative to the lowest isomer listed (kcal/mol) |
| --- | --- |
| C=CC[C@H]1C=C[C@H](CF)C=C1 | 0.0 |
| C=CC[C@H]1C=C[C@@H](CF)C=C1 | 0.0 |

C10H18O:

| isomer | ΔH relative to the lowest isomer listed (kcal/mol) |
| --- | --- |
| CC(=O)[C@@H]1CC[C@H](C(C)C)C1 | 0.0 |
| CC(=O)[C@@H]1CC[C@@H](C(C)C)C1 | 0.1 |

C11H11BN2O5S2:

| isomer | ΔH relative to the lowest isomer listed (kcal/mol) |
| --- | --- |
| N#C[C@@H]1CCS[C@@H](C(=O)c2sc(B(O)O)cc2[N+](=O)[O-])C1 | 0.0 |
| N#C[C@@H]1CCS[C@H](C(=O)c2sc(B(O)O)cc2[N+](=O)[O-])C1 | 2.9 |